## Computed bond dissociation enthalpies (gas phase, 298.15 K, machine-learned potential, ±0.02 eV)

### CSc1ccc2cc(CN)oc2c1

bond	radicals formed	bond dissociation enthalpy (eV)
C-S	methyl radical, [CH3] + NCc1cc2ccc([S])cc2o1	2.811
C-S	C[S] + NCc1cc2cc[c]cc2o1	3.719
C-C	CSc1ccc2c[c]oc2c1 + [CH2]N	4.530
C-N	[CH2]c1cc2ccc(SC)cc2o1 + amino radical, [NH2]	2.971
C-H	[CH2]Sc1ccc2cc(CN)oc2c1 + hydrogen atom, [H]	4.032
C-H	CSc1[c]cc2cc(CN)oc2c1 + hydrogen atom, [H]	4.868
C-H	CSc1c[c]c2cc(CN)oc2c1 + hydrogen atom, [H]	4.909
C-H	CSc1ccc2[c]c(CN)oc2c1 + hydrogen atom, [H]	5.173
C-H	CSc1ccc2cc([CH]N)oc2c1 + hydrogen atom, [H]	3.368
N-H	CSc1ccc2cc(C[NH])oc2c1 + hydrogen atom, [H]	4.384
C-H	CSc1[c]c2oc(CN)cc2cc1 + hydrogen atom, [H]	4.934

### CSc1ccc2cc(Cl)oc2c1

bond	radicals formed	bond dissociation enthalpy (eV)
C-S	methyl radical, [CH3] + [S]c1ccc2cc(Cl)oc2c1	2.867
C-S	C[S] + Clc1cc2cc[c]cc2o1	3.757
C-Cl	CSc1ccc2c[c]oc2c1 + chlorine atom, [Cl]	4.396
C-H	[CH2]Sc1ccc2cc(Cl)oc2c1 + hydrogen atom, [H]	4.074
C-H	CSc1[c]cc2cc(Cl)oc2c1 + hydrogen atom, [H]	4.906
C-H	CSc1c[c]c2cc(Cl)oc2c1 + hydrogen atom, [H]	4.928
C-H	CSc1ccc2[c]c(Cl)oc2c1 + hydrogen atom, [H]	5.263
C-H	CSc1[c]c2oc(Cl)cc2cc1 + hydrogen atom, [H]	4.984